**Computed deprotonation enthalpies (isolated molecules, 298.15 K, machine-learned potential, ±0.5 kcal/mol)**

C=CC1SC1OC(=O)c1ccc(C(C)CC#N)nn1

ion formed,atom,deprotonation enthalpy (kcal/mol)
C=CC1SC1OC(=O)c1ccc(C(C)[CH-]C#N)nn1,C,358.0

CCc1ncccc1C(N)=O

ion formed,atom,deprotonation enthalpy (kcal/mol)
CCc1ncccc1C([NH-])=O,N,350.2

c1ccc(CCCC2CCCC(NC3CCCCC3)C2)nc1

ion formed,atom,deprotonation enthalpy (kcal/mol)
c1ccc(CCCC2CCCC([N-]C3CCCCC3)C2)nc1,N,385.2

CSCNC(=O)OCF

ion formed,atom,deprotonation enthalpy (kcal/mol)
CSC[N-]C(=O)OCF,N,347.0

CC(O)C(O)S

ion formed,atom,deprotonation enthalpy (kcal/mol)
CC(O)C(O)[S-],S,336.9
CC([O-])C(O)S,O,356.1

Oc1nc(Cc2ccccc2)c[nH]1

ion formed,atom,deprotonation enthalpy (kcal/mol)
[O-]c1nc(Cc2ccccc2)c[nH]1,O,341.8
Oc1nc(Cc2ccccc2)c[n-]1,N,345.6